## Calculated heats of reaction (gas phase, 298.15 K, ±0.02 to 0.05 eV)

reaction	type	heat of reaction (eV)	ΔG (eV)	log10 K
CC1CCC2CCC12 + [H][H] -> CC1CCCCCC1	opening of the four-membered ring with hydrogen	-1.294	-0.929	15.7
CC1CCC2CCC12 + ClCl -> CC1CCC2C(Cl)CC12 + Cl	chlorination of a saturated carbon	-1.416	-1.386	23.4
CC1CCC2CCC12 + ClCl -> CC1C(Cl)CC2CCC21 + Cl	chlorination of a saturated carbon	-1.387	-1.368	23.1
CC1CCC2CCC12 + [H][H] -> CCC1CCCC1C	opening of the four-membered ring with hydrogen	-1.407	-1.118	18.9
CC1CCC2OCC2N1 + ClCl -> CC1CCC2OCC2(Cl)N1 + Cl	chlorination of a saturated carbon	-1.580	-1.557	26.3
CC1CCC2OCC2N1 + ClCl -> ClCC1CCC2OCC2N1 + Cl	chlorination of a saturated carbon	-1.268	-1.250	21.1
CC1CCCC(Cc2[nH]nc(N=Nc3ccccc3)c2S)C1 + O[N+](=O)[O-] -> CC1CCCC(Cc2[nH]nc(N=Nc3cccc([N+](=O)[O-])c3)c2S)C1 + O	nitration of the aromatic ring with nitric acid	-1.239	-1.157	19.6
CC1CCCC(Cc2[nH]nc(N=Nc3ccccc3)c2S)C1 + C -> CC1CCCC(C)C1 + Cc1[nH]nc(N=Nc2ccccc2)c1S	exchange of groups with methane	0.160	-0.020	0.3
CC1CCCC(Cc2[nH]nc(N=Nc3ccccc3)c2S)C1 + ClCl -> CC1CCCC(Cc2[nH]nc(N=Nc3cccc(Cl)c3)c2S)C1 + Cl	chlorination of the aromatic ring	-1.275	-1.247	21.1
CC1CCCC(Cc2[nH]nc(N=Nc3ccccc3)c2S)C1 + O[N+](=O)[O-] -> CC1CCCC(Cc2[nH]nc(N=Nc3ccc([N+](=O)[O-])cc3)c2S)C1 + O	nitration of the aromatic ring with nitric acid	-1.181	-1.143	19.3
CC1CCCC(NN)C1 + ClCl -> CC1(Cl)CCCC(NN)C1 + Cl	chlorination of a saturated carbon	-1.470	-1.428	24.1
CC1CCCC(NN)C1 + ClCl -> CC1CCCC(NN)C1Cl + Cl	chlorination of a saturated carbon	-1.389	-1.365	23.1
CC1CCCC(O)CC1 -> CC1CCCC(=O)CC1 + [H][H]	loss of hydrogen from the alcohol	0.523	0.128	-2.2
CC1CCCC(O)CC1 + ClCl -> CC1CCCC(O)CC1Cl + Cl	chlorination of a saturated carbon	-1.368	-1.337	22.6
CC1CCCC(O)CC1 -> CC1CCC=CCC1 + O	loss of water	0.365	-0.132	2.2
CC1CCCC(O)CC1 + ClCl -> CC1CCC(O)CC(Cl)C1 + Cl	chlorination of a saturated carbon	-1.346	-1.321	22.3